Computed bond dissociation enthalpies (gas phase, 298.15 K, from a machine-learned potential, ±0.6 kcal/mol):

CC(=O)c1ccc2cccc(C(N)=O)c2c1:

| bond | radicals formed | bond dissociation enthalpy (kcal/mol) |
| --- | --- | --- |
| C-H | CC(=O)c1[c]cc2cccc(C(N)=O)c2c1 + [H] | 114.0 |
| C-H | CC(=O)c1ccc2[c]ccc(C(N)=O)c2c1 + [H] | 113.3 |
| C-H | CC(=O)c1ccc2c[c]cc(C(N)=O)c2c1 + [H] | 113.1 |
| C-H | CC(=O)c1c[c]c2cccc(C(N)=O)c2c1 + [H] | 113.0 |
| C-H | CC(=O)c1ccc2cc[c]c(C(N)=O)c2c1 + [H] | 111.4 |
| C-H | CC(=O)c1[c]c2c(C(N)=O)cccc2cc1 + [H] | 111.2 |
| N-H | CC(=O)c1ccc2cccc(C([NH])=O)c2c1 + [H] | 110.9 |
| C-C | CC(=O)c1ccc2ccc[c]c2c1 + N[C]=O | 99.7 |
| C-C | C[C]=O + NC(=O)c1cccc2cc[c]cc12 | 98.9 |
| C-N | CC(=O)c1ccc2cccc([C]=O)c2c1 + [NH2] | 97.1 |
| C-H | [CH2]C(=O)c1ccc2cccc(C(N)=O)c2c1 + [H] | 96.4 |
| C-C | [CH3] + NC(=O)c1cccc2ccc([C]=O)cc12 | 85.8 |

CC(=O)c1ccc2cccc(C)c2c1:

| bond | radicals formed | bond dissociation enthalpy (kcal/mol) |
| --- | --- | --- |
| C-H | CC(=O)c1ccc2[c]ccc(C)c2c1 + [H] | 113.5 |
| C-H | CC(=O)c1c[c]c2cccc(C)c2c1 + [H] | 112.9 |
| C-H | CC(=O)c1ccc2cc[c]c(C)c2c1 + [H] | 112.8 |
| C-H | CC(=O)c1ccc2c[c]cc(C)c2c1 + [H] | 112.7 |
| C-H | CC(=O)c1[c]cc2cccc(C)c2c1 + [H] | 112.4 |
| C-H | CC(=O)c1[c]c2c(C)cccc2cc1 + [H] | 111.2 |
| C-C | CC(=O)c1ccc2ccc[c]c2c1 + [CH3] | 103.8 |
| C-C | C[C]=O + Cc1cccc2cc[c]cc12 | 98.4 |
| C-H | [CH2]C(=O)c1ccc2cccc(C)c2c1 + [H] | 96.7 |
| C-H | [CH2]c1cccc2ccc(C(C)=O)cc12 + [H] | 88.8 |
| C-C | [CH3] + Cc1cccc2ccc([C]=O)cc12 | 84.7 |

CC(=O)c1ccc2cccc(C3CC3)c2c1:

| bond | radicals formed | bond dissociation enthalpy (kcal/mol) |
| --- | --- | --- |
| C-H | CC(=O)c1ccc2[c]ccc(C3CC3)c2c1 + [H] | 113.4 |
| C-H | CC(=O)c1c[c]c2cccc(C3CC3)c2c1 + [H] | 112.9 |
| C-H | CC(=O)c1ccc2cc[c]c(C3CC3)c2c1 + [H] | 112.7 |
| C-C | CC(=O)c1ccc2ccc[c]c2c1 + [CH]1CC1 | 112.7 |
| C-H | CC(=O)c1ccc2c[c]cc(C3CC3)c2c1 + [H] | 112.6 |
| C-H | CC(=O)c1[c]cc2cccc(C3CC3)c2c1 + [H] | 112.5 |
| C-H | CC(=O)c1[c]c2c(C3CC3)cccc2cc1 + [H] | 111.6 |
| C-H | CC(=O)c1ccc2cccc(C3[CH]C3)c2c1 + [H] | 108.7 |
| C-C | C[C]=O + [c]1ccc2cccc(C3CC3)c2c1 | 98.5 |
| C-H | [CH2]C(=O)c1ccc2cccc(C3CC3)c2c1 + [H] | 96.7 |
| C-H | CC(=O)c1ccc2cccc([C]3CC3)c2c1 + [H] | 95.0 |
| C-C | [CH3] + O=[C]c1ccc2cccc(C3CC3)c2c1 | 84.8 |

CC(=O)c1ccc2cccc(CN)c2c1:

| bond | radicals formed | bond dissociation enthalpy (kcal/mol) |
| --- | --- | --- |
| C-H | CC(=O)c1ccc2[c]ccc(CN)c2c1 + [H] | 113.3 |
| C-H | CC(=O)c1[c]cc2cccc(CN)c2c1 + [H] | 113.1 |
| C-H | CC(=O)c1c[c]c2cccc(CN)c2c1 + [H] | 112.9 |
| C-H | CC(=O)c1ccc2c[c]cc(CN)c2c1 + [H] | 112.8 |
| C-H | CC(=O)c1ccc2cc[c]c(CN)c2c1 + [H] | 112.7 |
| C-H | CC(=O)c1[c]c2c(CN)cccc2cc1 + [H] | 111.0 |
| N-H | CC(=O)c1ccc2cccc(C[NH])c2c1 + [H] | 100.2 |
| C-C | C[C]=O + NCc1cccc2cc[c]cc12 | 98.9 |
| C-H | [CH2]C(=O)c1ccc2cccc(CN)c2c1 + [H] | 96.5 |
| C-C | CC(=O)c1ccc2ccc[c]c2c1 + [CH2]N | 95.8 |
| C-C | [CH3] + NCc1cccc2ccc([C]=O)cc12 | 85.2 |
| C-H | CC(=O)c1ccc2cccc([CH]N)c2c1 + [H] | 79.5 |
| C-N | [CH2]c1cccc2ccc(C(C)=O)cc12 + [NH2] | 72.3 |